Reaction enthalpies from bond strengths, calculated (isolated molecules, 298.15 K, bond dissociation enthalpies in kcal/mol, ±0.5 kcal/mol):

NC=CC=CC(F)F + C -> CN + C=CC=CC(F)F: ΔH 13.4 kcal/mol
  broken: N-C in NC=CC=CC(F)F 104.8, C-H in C 104.7
  formed: N-C in CN 84.2, C-H in C=CC=CC(F)F 111.9

C#CCC=CC(=O)CC(F)(F)F + BrBr -> O=C(C=CCBr)CC(F)(F)F + C#CBr: ΔH 5.8 kcal/mol
  broken: C-C in C#CCC=CC(=O)CC(F)(F)F 106.8, Br-Br in BrBr 46.0
  formed: C-Br in O=C(C=CCBr)CC(F)(F)F 51.7, C-Br in C#CBr 95.3

CCS(=O)(=O)O + OO -> O + O=S(=O)(O)CCO: ΔH -63.0 kcal/mol
  broken: H-C in CCS(=O)(=O)O 102.2, O-O in OO 50.1
  formed: H-O in O 118.6, C-O in O=S(=O)(O)CCO 96.7